**Computed reaction energies (isolated molecules, 298.15 K, ±0.5 kcal/mol)**

{"reaction": "C=CCCC(C)N + BrBr = CC(N)CCC(Br)CBr", "type": "addition of bromine to the C=C bond", "delta_h_kcal_per_mol": -30.3}
{"reaction": "C=CCCC(C)N + ClCl = C=CCCC(N)CCl + Cl", "type": "chlorination of a saturated carbon", "delta_h_kcal_per_mol": -29.0}
{"reaction": "C=CCCC(C)N + Cl = CC(N)CCCCCl", "type": "addition of hydrogen chloride to the C=C bond", "delta_h_kcal_per_mol": -14.4}
{"reaction": "C=CCCC(C)N + Br = CC(N)CCCCBr", "type": "addition of hydrogen bromide to the C=C bond", "delta_h_kcal_per_mol": -16.7}